**Vibrations (computed, isolated molecules, harmonic)**

**NNCS[C@H]1CCCO1, C5H12N2OS**

Frequencies (harmonic, cm-1): 20, 31, 68, 153, 194, 234, 281, 326, 378, 422, 519, 613, 673, 716, 742, 797, 843, 884, 917, 934, 952, 961, 978, 1064, 1094, 1099, 1117, 1172, 1214, 1235, 1258, 1286, 1293, 1308, 1316, 1331, 1339, 1357, 1394, 1460, 1493, 1509, 1514, 1523, 1683, 3031, 3067, 3072, 3078, 3094, 3120, 3131, 3138, 3140, 3416, 3544, 3558
Zero-point energy: 4.965 eV
Entropy at 298.15 K (vibrations below 60 cm^-1 counted as 60): 413.0 J/(mol K)
Rotational constants (GHz): 2.941, 0.808, 0.775

**OB(O)C=C=CCCl, C4H6BClO2**

Frequencies (harmonic, cm-1): 29, 54, 99, 137, 208, 324, 339, 419, 522, 551, 575, 591, 639, 713, 784, 803, 895, 903, 1026, 1038, 1045, 1120, 1190, 1225, 1288, 1365, 1415, 1468, 1493, 2001, 3101, 3160, 3164, 3177, 3839, 3858
Zero-point energy: 2.762 eV
Entropy at 298.15 K (vibrations below 60 cm^-1 counted as 60): 397.2 J/(mol K)
Rotational constants (GHz): 3.590, 0.710, 0.616

**CN(C)[C@H]1CCCCN1, C7H16N2**

Frequencies (harmonic, cm-1): 78, 119, 213, 228, 244, 281, 312, 371, 384, 443, 457, 480, 521, 561, 791, 822, 864, 878, 918, 940, 958, 999, 1065, 1077, 1082, 1094, 1122, 1146, 1154, 1173, 1204, 1230, 1274, 1293, 1301, 1313, 1345, 1365, 1373, 1385, 1397, 1400, 1437, 1465, 1472, 1490, 1490, 1495, 1497, 1505, 1506, 1514, 1526, 2878, 2935, 2942, 3018, 3020, 3025, 3026, 3074, 3080, 3088, 3089, 3091, 3095, 3141, 3165, 3485
Zero-point energy: 6.336 eV
Entropy at 298.15 K (vibrations below 60 cm^-1 counted as 60): 388.1 J/(mol K)
Rotational constants (GHz): 3.069, 1.139, 0.887